Bonds broken and formed, calculated (isolated molecules, 298.15 K, bond dissociation enthalpies in kcal/mol, machine-learned potential, ±0.5 kcal/mol):

c1ccn(C2CC2)c1 + hydrogen chloride (Cl) → Clc1ccn(C2CC2)c1 + hydrogen ([H][H])
Broken: C-H in c1ccn(C2CC2)c1 119.1, Cl-H in hydrogen chloride (Cl) 103.0
Formed: C-Cl in Clc1ccn(C2CC2)c1 101.5, H-H in hydrogen ([H][H]) 104.1
ΔH = 222.1 - 205.6 = 16.5 kcal/mol

Nc1c[nH]c(N)n1 + chloromethane (CCl) → methylamine (CN) + Nc1c[nH]c(Cl)n1
Broken: N-C in Nc1c[nH]c(N)n1 110.2, C-Cl in chloromethane (CCl) 83.6
Formed: N-C in methylamine (CN) 84.2, C-Cl in Nc1c[nH]c(Cl)n1 99.4
ΔH = 193.8 - 183.6 = 10.2 kcal/mol